# Calculated proton affinities (isolated molecules, 298.15 K, ±1.7 kJ/mol)

## C1CC(C2CC2)O1

ion formed         atom  proton affinity (kJ/mol)
C1CC(C2CC2)[OH+]1  O     851.6

## C1COC1

ion formed  atom  proton affinity (kJ/mol)
C1C[OH+]C1  O     816.9